Geometry and vibrations, computed (isolated molecules, Å, at the energy minimum)

C1CS[C@]23CSN[C@@H]2O[C@H]3C1, C7H11NOS2:

22
C1CS[C@]23CSN[C@@H]2O[C@H]3C1
O 0.334 2.141 0.620
H 0.563 2.032 -1.387
S 1.370 -1.176 0.599
H 2.991 1.168 -0.125
H -1.503 -1.445 -0.462
H -2.401 -1.646 1.028
C -0.307 0.835 0.752
C 1.065 1.629 -0.503
C -0.279 -1.702 1.295
H -2.323 0.705 1.517
C -1.738 0.408 0.647
H -2.243 0.757 -0.253
H -0.298 -1.458 2.356
C 0.612 -0.212 -1.791
C 0.604 0.186 -0.332
H -0.284 -2.786 1.206
H 0.663 -1.278 -1.981
H -0.129 0.282 -2.415
S 2.332 0.553 -2.229
C -1.541 -1.144 0.585
H 0.040 0.486 1.718
N 2.470 1.664 -0.846

Harmonic vibrations (cm^-1): 89, 135, 174, 216, 253, 288, 328, 419, 423, 472, 478, 498, 548, 599, 617, 649, 678, 697, 809, 844, 888, 907, 938, 971, 977, 1000, 1045, 1058, 1090, 1097, 1137, 1154, 1167, 1188, 1202, 1232, 1240, 1289, 1302, 1324, 1355, 1364, 1378, 1455, 1478, 1483, 1485, 1497, 1514, 3026, 3054, 3060, 3062, 3079, 3097, 3110, 3118, 3129, 3167, 3446
Zero-point energy: 4.883 eV
Entropy at 298.15 K (vibrations below 60 cm^-1 counted as 60): 400.6 J/(mol K)
Rotational constants (GHz): 1.478, 0.754, 0.641

C1CS[C@]23CSN[C@@H]2O[C@@H]3C1, C7H11NOS2:

22
C1CS[C@]23CSN[C@@H]2O[C@@H]3C1
C 1.294 -1.481 -0.256
H 1.569 -2.167 1.754
C 0.126 0.878 -0.395
C 0.324 2.323 -0.777
H -1.293 0.897 -2.008
C -0.166 -0.889 1.788
N -2.239 1.389 -0.275
H 2.251 -0.973 -0.121
H 0.588 2.460 -1.823
S 0.262 0.828 1.412
H -1.207 -1.053 1.528
H 0.988 2.890 -0.130
C -1.252 0.591 -0.957
S -1.472 2.949 -0.549
O -1.027 -0.831 -0.917
H -2.149 1.212 0.726
C 0.732 -1.919 1.102
H -0.074 -0.953 2.872
H 0.147 -2.830 0.971
H 1.484 -2.358 -0.873
H 0.699 -0.444 -2.063
C 0.414 -0.517 -1.010

Harmonic vibrations (cm^-1): 70, 131, 181, 214, 262, 293, 308, 330, 426, 440, 490, 552, 607, 631, 662, 682, 720, 744, 755, 835, 856, 907, 933, 961, 973, 1020, 1052, 1057, 1092, 1134, 1141, 1165, 1191, 1211, 1215, 1240, 1270, 1290, 1306, 1335, 1354, 1363, 1394, 1403, 1466, 1473, 1481, 1490, 1502, 3010, 3035, 3048, 3054, 3074, 3082, 3089, 3103, 3134, 3150, 3411
Zero-point energy: 4.885 eV
Entropy at 298.15 K (vibrations below 60 cm^-1 counted as 60): 401.8 J/(mol K)
Rotational constants (GHz): 1.734, 0.722, 0.661

C1CS[C@]23N[C@H]2SCC[C@H]3C1, C8H13NS2:

24
C1CS[C@]23N[C@H]2SCC[C@H]3C1
N 1.840 0.598 0.334
H -2.694 0.839 0.496
H 1.449 -2.940 -1.937
S -0.267 2.262 -0.457
H 1.142 -1.932 0.369
C -1.912 0.833 1.259
H -2.407 0.818 2.233
C -1.099 2.114 1.147
H 2.191 1.532 -1.611
H 2.097 1.518 0.679
S 2.428 -0.818 -2.019
C 1.030 -1.947 -1.784
H -1.679 -1.307 1.235
C 0.571 0.689 -0.407
H -0.293 -0.447 1.890
H -1.103 -0.431 -1.041
H -1.734 2.995 1.229
C 0.387 -1.827 -0.412
H -0.336 -2.637 -0.293
C -1.055 -0.421 1.105
C -0.351 -0.504 -0.248
C 1.855 0.617 -1.140
H 0.289 -1.768 -2.563
H -0.348 2.164 1.938

Harmonic vibrations (cm^-1): 81, 127, 184, 221, 280, 283, 295, 329, 369, 398, 448, 480, 507, 596, 631, 683, 691, 745, 821, 853, 858, 882, 892, 932, 942, 973, 1028, 1046, 1062, 1071, 1101, 1109, 1141, 1166, 1192, 1203, 1236, 1246, 1278, 1304, 1314, 1324, 1331, 1376, 1380, 1391, 1401, 1405, 1471, 1478, 1485, 1487, 1497, 3015, 3025, 3030, 3032, 3043, 3047, 3071, 3081, 3094, 3109, 3110, 3151, 3489
Zero-point energy: 5.537 eV
Entropy at 298.15 K (vibrations below 60 cm^-1 counted as 60): 406.8 J/(mol K)
Rotational constants (GHz): 1.616, 0.677, 0.541

C1CS[C@H]2[C@H](C1)C[C@H]1CCN[C@H]12, C10H17NS:

29
C1CS[C@H]2[C@H](C1)C[C@H]1CCN[C@H]12
H -2.351 1.449 0.950
H -1.332 -1.206 -0.729
C -1.299 1.264 0.735
N -0.186 1.930 -1.343
H -0.952 3.241 1.633
H 1.127 0.066 0.500
C 1.655 -2.524 -0.186
H 1.200 -2.015 1.861
C 0.245 -0.581 0.568
C 0.707 -1.990 0.887
H -1.566 -0.662 1.722
H 1.721 -2.940 -2.310
C -1.087 0.917 -0.782
H -2.026 0.946 -1.336
H 0.495 3.786 -0.612
C -0.500 -0.493 -0.762
C -0.342 3.103 -0.483
C -0.482 2.549 0.935
H -0.170 -2.644 0.958
S 0.526 -0.921 -2.183
H 0.509 2.301 1.323
H -1.255 3.628 -0.774
H -0.329 0.340 2.478
H 0.144 -3.205 -1.572
C 1.021 -2.553 -1.571
H 2.553 -1.903 -0.220
H 1.969 -3.537 0.073
C -0.765 0.054 1.520
H 0.770 1.596 -1.280

Harmonic vibrations (cm^-1): 86, 98, 160, 189, 244, 303, 311, 328, 375, 380, 414, 491, 568, 587, 648, 690, 743, 756, 808, 831, 841, 879, 890, 899, 917, 952, 961, 971, 1002, 1036, 1045, 1053, 1070, 1093, 1117, 1130, 1142, 1169, 1186, 1209, 1219, 1228, 1250, 1263, 1285, 1301, 1314, 1316, 1325, 1334, 1341, 1345, 1356, 1370, 1381, 1382, 1407, 1470, 1476, 1484, 1494, 1496, 1499, 1510, 3000, 3009, 3016, 3029, 3030, 3033, 3035, 3037, 3058, 3067, 3077, 3079, 3086, 3100, 3105, 3110, 3493
Zero-point energy: 7.116 eV
Entropy at 298.15 K (vibrations below 60 cm^-1 counted as 60): 413.3 J/(mol K)
Rotational constants (GHz): 1.536, 0.656, 0.519